# Calculated enthalpies of homolysis of C=CC(CC(C=C)C1CC1)c1ccccc1 (gas phase, 298.15 K, from a machine-learned potential, ±3 kJ/mol)

bond	radicals formed	enthalpy of homolysis (kJ/mol)
C-H	C=CC(CC(C=C)C1CC1)c1cc[c]cc1 + hydrogen atom, [H]	472.0
C-H	C=CC(CC(C=C)C1CC1)c1c[c]ccc1 + hydrogen atom, [H]	470.0
C-H	C=CC(CC(C=C)C1CC1)c1[c]cccc1 + hydrogen atom, [H]	468.2
C-H	[CH]=CC(CC(C=C)c1ccccc1)C1CC1 + hydrogen atom, [H]	464.7
C-H	[CH]=CC(CC(C=C)C1CC1)c1ccccc1 + hydrogen atom, [H]	462.8
C-H	C=CC(CC(C=C)C1[CH]C1)c1ccccc1 + hydrogen atom, [H]	454.8
C-H	C=[C]C(CC(C=C)C1CC1)c1ccccc1 + hydrogen atom, [H]	451.4
C-H	C=[C]C(CC(C=C)c1ccccc1)C1CC1 + hydrogen atom, [H]	451.3
C-H	C=CC(CC(C=C)c1ccccc1)[C]1CC1 + hydrogen atom, [H]	446.5
C-H	C=CC([CH]C(C=C)C1CC1)c1ccccc1 + hydrogen atom, [H]	418.1
C-C	C=CC(C[CH]C1CC1)c1ccccc1 + vinyl radical, [CH]=C	409.3
C-C	vinyl radical, [CH]=C + C=CC(C[CH]c1ccccc1)C1CC1	369.8
C-C	C=C[CH]CC(C=C)C1CC1 + phenyl radical, [c]1ccccc1	369.7
C-C	C=C[CH]CC(C=C)c1ccccc1 + [CH]1CC1	356.2
C-H	C=C[C](CC(C=C)c1ccccc1)C1CC1 + hydrogen atom, [H]	347.2
C-H	C=C[C](CC(C=C)C1CC1)c1ccccc1 + hydrogen atom, [H]	339.4
C-C	[CH2]C(C=C)c1ccccc1 + C=C[CH]C1CC1	312.8
C-C	C=C[CH]c1ccccc1 + [CH2]C(C=C)C1CC1	287.2